Isomers, computed (isolated molecules, 298.15 K)

C6H13FN2 (±0.19 kcal/mol):

| isomer | ΔH relative to the lowest isomer listed (kcal/mol) |
| --- | --- |
| C/N=C(/CCF)N(C)C | 2.9 |
| C/N=C(\CCF)N(C)C | 0.0 |

C9H14 (±0.19 kcal/mol):

| isomer | ΔH relative to the lowest isomer listed (kcal/mol) |
| --- | --- |
| C=CC/C(=C/C)C1CC1 | 0.3 |
| C=CC/C(=C\C)C1CC1 | 0.0 |

C3H5ClN2O4 (±0.5 kcal/mol):

| isomer | ΔH relative to the lowest isomer listed (kcal/mol) |
| --- | --- |
| N[C@@H](C(=O)OCCl)[N+](=O)[O-] | 1.8 |
| N[C@@H](Cl)C(=O)OC[N+](=O)[O-] | 0.0 |